Calculated bond lengths and angles (isolated molecules, atoms numbered as in the SMILES, hydrogens last)

C[Si](C)(C)OB(O)c1cc(OCC(F)F)ccn1:

bond: length (Å)
C1-Si2: 1.857
Si2-C3: 1.857
Si2-C4: 1.857
Si2-O5: 1.665
O5-B6: 1.352
B6-O7: 1.358
B6-C8: 1.578
C8:C9: 1.396
C9:C10: 1.389
C10-O11: 1.355
O11-C12: 1.412
C12-C13: 1.506
C13-F14: 1.356
C13-F15: 1.352
C10:C16: 1.392
C16:C17: 1.384
C17:N18: 1.337
N18:C8: 1.345

angle: value (degrees)
C1-Si2-C3: 111.2
C1-Si2-C4: 111.2
C1-Si2-O5: 105.2
C3-Si2-C4: 111.0
C3-Si2-O5: 108.9
C4-Si2-O5: 109.1
Si2-O5-B6: 130.8
O5-B6-O7: 121.8
O5-B6-C8: 120.4
O7-B6-C8: 117.7
B6-C8-C9: 122.4
B6-C8-N18: 114.7
C9-C8-N18: 122.9
C8-C9-C10: 118.7

C[Si](C)(C)OB(O)c1nc(N)no1:

bond: length (Å)
C1-Si2: 1.854
Si2-C3: 1.856
Si2-C4: 1.857
Si2-O5: 1.660
O5-B6: 1.334
B6-O7: 1.354
B6-C8: 1.588
C8:N9: 1.303
N9:C10: 1.373
C10-N11: 1.368
C10:N12: 1.309
N12:O13: 1.407
O13:C8: 1.335

angle: value (degrees)
C1-Si2-C3: 111.1
C1-Si2-C4: 110.9
C1-Si2-O5: 105.3
C3-Si2-C4: 111.5
C3-Si2-O5: 108.9
C4-Si2-O5: 108.9
Si2-O5-B6: 144.6
O5-B6-O7: 120.7
O5-B6-C8: 123.5
O7-B6-C8: 115.9
B6-C8-N9: 125.0
B6-C8-O13: 122.0
N9-C8-O13: 112.9
C8-N9-C10: 102.5

C[Si](C)(C)OB(OC(=O)O)[C@@]1(S(C)(=O)=O)CCC[C@@H]2S[C@@H]21:

bond: length (Å)
C1-Si2: 1.852
Si2-C3: 1.857
Si2-C4: 1.852
Si2-O5: 1.676
O5-B6: 1.338
B6-O7: 1.375
O7-C8: 1.371
C8=O9: 1.190
C8-O10: 1.324
B6-C11: 1.604
C11-S12: 1.814
S12-C13: 1.765
S12=O14: 1.453
S12=O15: 1.430
C11-C16: 1.534
C16-C17: 1.524
C17-C18: 1.527
C18-C19: 1.522
C19-S20: 1.822
S20-C21: 1.819
C21-C11: 1.514
C21-C19: 1.489

angle: value (degrees)
C1-Si2-C3: 110.8
C1-Si2-C4: 112.5
C1-Si2-O5: 109.2
C3-Si2-C4: 111.8
C3-Si2-O5: 104.1
C4-Si2-O5: 108.0
Si2-O5-B6: 145.8
O5-B6-O7: 124.4
O5-B6-C11: 119.7
O7-B6-C11: 115.9
B6-O7-C8: 122.2
O7-C8-O9: 123.3
O7-C8-O10: 112.1
O9-C8-O10: 124.6

C[Si](C)(C)O/C(=C/c1cc[nH]c1)S(=O)(=O)COC(F)(F)F:

bond: length (Å)
C1-Si2: 1.860
Si2-C3: 1.855
Si2-C4: 1.849
Si2-O5: 1.680
O5-C6: 1.347
C6=C7: 1.345
C7-C8: 1.455
C8:C9: 1.431
C9:C10: 1.368
C10:N11: 1.370
N11:C12: 1.363
C6-S13: 1.788
S13=O14: 1.427
S13=O15: 1.436
S13-C16: 1.790
C16-O17: 1.418
O17-C18: 1.345
C18-F19: 1.335
C18-F20: 1.316
C18-F21: 1.337
C12:C8: 1.384

angle: value (degrees)
C1-Si2-C3: 110.3
C1-Si2-C4: 112.1
C1-Si2-O5: 107.5
C3-Si2-C4: 112.9
C3-Si2-O5: 109.6
C4-Si2-O5: 104.2
Si2-O5-C6: 124.2
O5-C6-C7: 122.6
O5-C6-S13: 112.9
C7-C6-S13: 124.2
C6-C7-C8: 132.1
C7-C8-C9: 122.6
C7-C8-C12: 130.7
C9-C8-C12: 106.7

C[Si](C)(C)OC(=O)C1(OC(=O)c2nnno2)CC1:

bond: length (Å)
C1-Si2: 1.851
Si2-C3: 1.852
Si2-C4: 1.852
Si2-O5: 1.706
O5-C6: 1.326
C6=O7: 1.208
C6-C8: 1.492
C8-O9: 1.414
O9-C10: 1.333
C10=O11: 1.197
C10-C12: 1.493
C12:N13: 1.295
N13:N14: 1.379
N14:N15: 1.251
N15:O16: 1.413
C8-C17: 1.498
C17-C18: 1.498
C18-C8: 1.498
O16:C12: 1.322

angle: value (degrees)
C1-Si2-C3: 112.0
C1-Si2-C4: 112.9
C1-Si2-O5: 108.4
C3-Si2-C4: 112.0
C3-Si2-O5: 101.8
C4-Si2-O5: 109.1
Si2-O5-C6: 122.3
O5-C6-O7: 125.0
O5-C6-C8: 113.4
O7-C6-C8: 121.6
C6-C8-O9: 116.1
C6-C8-C17: 118.2
C6-C8-C18: 118.5
O9-C8-C17: 114.5